Reaction energies (computed, gas phase, 298.15 K, ±0.8 kcal/mol):

reaction	type	ΔH (kcal/mol)
COC(=O)C(O)C(=O)CNC(C)=O + CO = COC(=O)C(O)C(O)(CNC(C)=O)OC	addition of methanol to the carbonyl group	-14.0
COC(=O)C(O)C(=O)CNC(C)=O + ClCl = COC(=O)C(O)C(=O)C(Cl)NC(C)=O + Cl	chlorination of a saturated carbon	-27.8
COC(=O)C(O)C(=O)CNC(C)=O + O = CC(=O)NCC(=O)C(O)C(=O)O + CO	hydrolysis of the C(=O)-O bond	2.9
COC(=O)C(O)C(=O)CNC(C)=O + [H][H] = COC(=O)C(O)C(O)CNC(C)=O	hydrogenation of the C=O bond	-20.5
NC(S)C(=O)OCc1ccccc1 + O[N+](=O)[O-] = NC(S)C(=O)OCc1ccc([N+](=O)[O-])cc1 + O	nitration of the aromatic ring with nitric acid	-29.2
NC(S)C(=O)OCc1ccccc1 + ClCl = NC(S)C(=O)OC(Cl)c1ccccc1 + Cl	chlorination of a saturated carbon	-27.9
NC(S)C(=O)OCc1ccccc1 + C = CC(=O)OCc1ccccc1 + NCS	exchange of groups with methane	3.5
NC(S)C(=O)OCc1ccccc1 + ClCl = NC(S)C(=O)OCc1ccccc1Cl + Cl	chlorination of the aromatic ring	-28.6